Geometry (calculated, gas phase, Å, at the energy minimum)

FCC(=S)Oc1ccccc1, C8H7FOS

Rotational constants (GHz): 1.921, 0.568, 0.521

18
C8H7FOS
H -0.5210 -1.1546 -1.7914
C 1.4312 1.2560 -0.7542
C -1.4972 -2.1640 1.3047
H -1.9292 -3.0123 1.8152
H -1.5236 -3.1115 -0.6218
O 0.1088 1.1153 -0.6661
F 0.7796 3.4418 -1.4824
C -0.3923 -0.0057 0.0052
C -1.2690 -2.2209 -0.0658
S 2.5663 0.2341 -0.2109
C -1.1715 -1.0155 2.0186
H -0.3517 0.9817 1.8989
C 1.7874 2.5079 -1.5188
C -0.7111 -1.1337 -0.7285
H -1.3503 -0.9692 3.0829
H 1.9682 2.2345 -2.5593
C -0.6146 0.0789 1.3677
H 2.6901 2.9372 -1.0941

C=Cc1ccnc(CO)n1, C7H8N2O

Rotational constants (GHz): 2.708, 0.922, 0.691

18
C7H8N2O
H -1.4391 1.4395 2.4720
H -0.3392 2.7721 0.6548
C -0.3457 1.6925 0.6349
H 1.5233 0.0019 -2.5876
C -0.3744 -2.4683 0.5669
C -0.3626 -0.9626 0.5891
H -0.8632 -2.7883 -0.3569
H 0.9019 2.7786 -1.4502
H 1.9823 1.6463 -3.3207
C 1.5093 1.0806 -2.5324
O -1.0246 -3.0184 1.6816
N -0.9655 -0.3784 1.6245
H -1.3330 -2.2683 2.2060
C -0.9506 0.9571 1.6357
N 0.2452 -0.3525 -0.4250
C 0.2573 0.9849 -0.4071
H 0.6609 -2.8144 0.5220
C 0.9174 1.6976 -1.5076

CC(=O)[C@H]1CCN(C(C)C)C(=O)C1, C10H17NO2

Rotational constants (GHz): 1.247, 0.585, 0.523

30
C10H17NO2
C 0.1226 -0.3871 1.3249
C 2.1837 2.1135 1.0646
H 2.3531 3.1339 1.4074
H -0.0289 0.6439 -1.6636
H -2.8547 -2.9144 0.2178
C -2.9138 -1.8891 -0.1463
H 2.7862 1.9588 0.1680
H -0.3395 -3.0961 -0.7931
H -0.9138 -2.2001 1.5434
C 0.7572 -1.3164 -1.3238
H 1.7090 -1.7446 -1.0045
O -0.0020 -0.0694 2.5015
H 0.7209 2.8644 -1.1728
C -0.3598 -2.0227 -0.5748
C 0.1625 2.8850 -0.2371
C 0.7327 0.1763 -1.0410
H 1.6955 0.6116 -1.3167
C -0.1082 -1.8283 0.9148
H -0.8872 2.6924 -0.4560
C 0.7048 1.8917 0.7786
C -1.7381 -1.5556 -1.0278
O -1.8843 -0.9605 -2.0739
H -3.8333 -1.7365 -0.7023
H -2.9092 -1.2346 0.7267
H 0.1552 2.0014 1.7102
H 0.6641 -1.4588 -2.3985
N 0.4679 0.5040 0.3589
H 2.5230 1.4284 1.8393
H 0.2462 3.8899 0.1738
H 0.7883 -2.3810 1.2023

CN(c1cc2ccccc2o1)c1cccc2cn[nH]c12, C16H13N3O

Rotational constants (GHz): 0.751, 0.217, 0.185

33
C16H13N3O
C 0.8041 -0.8481 -0.1245
C 2.9768 -2.1562 0.5553
C -4.3323 -0.2392 -0.1247
H -4.1504 -1.1508 2.8370
N -2.1752 -0.5152 2.8109
C -0.1860 2.2427 -1.8118
C 4.9297 -0.7056 0.5529
H 2.5334 -3.1314 0.6982
N -1.4059 0.0474 1.8515
H -0.4302 0.1959 2.0291
C -2.0690 0.1895 0.6747
C 2.8177 0.1775 0.0043
C -3.3694 -0.2934 0.8973
C 4.3398 -1.9615 0.7383
C -3.3544 -0.7159 2.2572
H -0.1848 1.7671 -2.7967
H 5.9927 -0.5893 0.7063
H 0.7651 2.7415 -1.6618
H -4.6638 0.3587 -2.1446
O 1.8953 1.1252 -0.3587
C 0.6935 0.4721 -0.4285
H -2.3945 1.1821 -2.5212
C -3.9525 0.2962 -1.3338
H 4.6079 1.3733 0.0267
H 4.9609 -2.7963 1.0302
N -0.3830 1.2782 -0.7364
H -5.3387 -0.5971 0.0371
C -1.6724 0.7343 -0.5657
C -2.6407 0.7725 -1.5527
H 0.0049 -1.5675 -0.1315
C 4.1701 0.3976 0.1752
C 2.1965 -1.0617 0.1786
H -0.9853 2.9773 -1.7684

NN(C(=O)O)c1ccncc1, C6H7N3O2

Rotational constants (GHz): 2.647, 0.756, 0.590

18
C6H7N3O2
H 1.6557 -3.1243 0.6875
N -0.6095 0.8595 0.2820
H 1.8068 -1.2462 -2.9529
C 0.5649 -1.2918 0.6307
O -1.8893 2.0666 1.6712
C 1.3626 -2.2831 0.0726
H -1.8481 1.9957 -0.7568
H -2.2311 2.0256 2.5715
C 1.4466 -1.2490 -1.9322
C -1.1644 0.9289 1.5347
C 0.1961 -0.2118 -0.1731
C 0.6556 -0.1993 -1.4903
H 0.2474 -1.3674 1.6540
N -0.8482 1.8948 -0.6426
N 1.8121 -2.2912 -1.1829
H 0.4030 0.6117 -2.1509
H -0.5036 2.7595 -0.2468
O -1.0566 0.1218 2.4242

Cc1coc(Br)n1, C4H4BrNO

Rotational constants (GHz): 6.629, 0.903, 0.799

11
C4H4BrNO
H -0.2666 -1.5566 1.7656
C 1.1859 0.1680 0.2107
H -1.7173 -0.5806 1.4979
Br 0.1683 2.4051 -2.8060
N -0.7192 0.5366 -0.8907
O 1.4415 1.0801 -0.7879
C -0.1200 -0.1692 0.1589
C 0.2452 1.2292 -1.3812
H 2.0164 -0.1097 0.8306
C -0.9007 -1.1058 1.0057
H -1.3335 -1.8972 0.3964